Conformers (computed, gas phase, atoms numbered as in the SMILES, hydrogens last, ±0.1 kcal/mol):

**C1=CC=CC(Oc2ccccc2)C=C1**

conformer	shape	relative energy (kcal/mol)
1	C4-C5-O6-C7 -170°; C5-O6-C7-C8 -1°	0.00
2	C4-C5-O6-C7 -66°; C5-O6-C7-C8 -92°	4.89
3	C4-C5-O6-C7 -68°; C5-O6-C7-C8 179°	6.12
4	C4-C5-O6-C7 -66°; C5-O6-C7-C8 180°	6.83

**OC[C@H]1CO[C@H](Cl)C1**

conformer	shape	relative energy (kcal/mol)
1	H9-O1-C2-C3 -179°; O1-C2-C3-C4 65°	0.00
2	H9-O1-C2-C3 176°; O1-C2-C3-C4 -60°	0.08
3	H9-O1-C2-C3 -179°; O1-C2-C3-C4 -176°	0.27
4	H9-O1-C2-C3 -65°; O1-C2-C3-C4 -175°	0.50

**C#CCC(=O)/C=C/[C@H](O)c1ccccc1**

conformer	shape	relative energy (kcal/mol)
1	C2-C3-C4-O5 -128°; C3-C4-C6-C7 179°; C6-C7-C8-O9 5°; C7-C8-O9-H22 -171°; C7-C8-C10-C11 66°	0.00
2	C2-C3-C4-O5 116°; C3-C4-C6-C7 -3°; C6-C7-C8-O9 3°; C7-C8-O9-H22 -168°; C7-C8-C10-C11 61°	0.06
3	C2-C3-C4-O5 -114°; C3-C4-C6-C7 1°; C6-C7-C8-O9 4°; C7-C8-O9-H22 -171°; C7-C8-C10-C11 -114°	0.22
4	C2-C3-C4-O5 -119°; C3-C4-C6-C7 5°; C6-C7-C8-O9 -122°; C7-C8-O9-H22 58°; C7-C8-C10-C11 -76°	0.69
5	C2-C3-C4-O5 -3°; C3-C4-C6-C7 178°; C6-C7-C8-O9 3°; C7-C8-O9-H22 -171°; C7-C8-C10-C11 -114°	0.87

**C=C[C@H](S/C=C/c1ccc(OC)cc1)C(=C)C**

conformer	shape	relative energy (kcal/mol)
1	C1-C2-C3-S4 -121°; C2-C3-S4-C5 175°; C3-S4-C5-C6 -146°; C5-C6-C7-C8 -167°; C9-C10-O11-C12 -179°	0.00
2	C1-C2-C3-S4 -3°; C2-C3-S4-C5 -73°; C3-S4-C5-C6 -151°; C5-C6-C7-C8 -172°; C9-C10-O11-C12 179°	0.22
3	C1-C2-C3-S4 -1°; C2-C3-S4-C5 173°; C3-S4-C5-C6 -151°; C5-C6-C7-C8 -5°; C9-C10-O11-C12 179°	0.25
4	C1-C2-C3-S4 140°; C2-C3-S4-C5 173°; C3-S4-C5-C6 -154°; C5-C6-C7-C8 0°; C9-C10-O11-C12 179°	0.35